## Computed bond dissociation enthalpy by substituent (isolated molecules, 298.15 K, ±2 kJ/mol)

substituent: molecule | product | bond dissociation enthalpy (kJ/mol)
formyl: O=CCNC(=O)C[N+](=O)[O-] | O=[C]NCC=O + [CH2][N+](=O)[O-] | 351.8
methoxy: COCNC(=O)C[N+](=O)[O-] | COCN[C]=O + [CH2][N+](=O)[O-] | 355.6
acetoxy: CC(=O)OCNC(=O)C[N+](=O)[O-] | CC(=O)OCN[C]=O + [CH2][N+](=O)[O-] | 355.8
methylthio: CSCNC(=O)C[N+](=O)[O-] | CSCN[C]=O + [CH2][N+](=O)[O-] | 356.6
methoxycarbonyl: COC(=O)CNC(=O)C[N+](=O)[O-] | COC(=O)CN[C]=O + [CH2][N+](=O)[O-] | 356.7
ethynyl: C#CCNC(=O)C[N+](=O)[O-] | C#CCN[C]=O + [CH2][N+](=O)[O-] | 356.9
carboxy: O=C(O)CNC(=O)C[N+](=O)[O-] | O=[C]NCC(=O)O + [CH2][N+](=O)[O-] | 357.0
fluoro: O=C(C[N+](=O)[O-])NCF | O=[C]NCF + [CH2][N+](=O)[O-] | 357.0
methylsulfonyl: CS(=O)(=O)CNC(=O)C[N+](=O)[O-] | CS(=O)(=O)CN[C]=O + [CH2][N+](=O)[O-] | 357.3
dimethylamino: CN(C)CNC(=O)C[N+](=O)[O-] | CN(C)CN[C]=O + [CH2][N+](=O)[O-] | 357.3
aminomethyl: NCCNC(=O)C[N+](=O)[O-] | NCCN[C]=O + [CH2][N+](=O)[O-] | 357.4
acetyl: CC(=O)CNC(=O)C[N+](=O)[O-] | CC(=O)CN[C]=O + [CH2][N+](=O)[O-] | 357.5
vinyl: C=CCNC(=O)C[N+](=O)[O-] | C=CCN[C]=O + [CH2][N+](=O)[O-] | 357.9
carboxymethyl: O=C(O)CCNC(=O)C[N+](=O)[O-] | O=[C]NCCC(=O)O + [CH2][N+](=O)[O-] | 358.1
acetamido: CC(=O)NCNC(=O)C[N+](=O)[O-] | CC(=O)NCN[C]=O + [CH2][N+](=O)[O-] | 358.3
amino: NCNC(=O)C[N+](=O)[O-] | NCN[C]=O + [CH2][N+](=O)[O-] | 358.3
H: CNC(=O)C[N+](=O)[O-] | CN[C]=O + [CH2][N+](=O)[O-] | 358.9
carbamoyl: NC(=O)CNC(=O)C[N+](=O)[O-] | NC(=O)CN[C]=O + [CH2][N+](=O)[O-] | 358.9
cyclopropyl: O=C(C[N+](=O)[O-])NCC1CC1 | O=[C]NCC1CC1 + [CH2][N+](=O)[O-] | 359.0
ethyl: CCCNC(=O)C[N+](=O)[O-] | CCCN[C]=O + [CH2][N+](=O)[O-] | 359.4
hydroxymethyl: O=C(C[N+](=O)[O-])NCCO | O=[C]NCCO + [CH2][N+](=O)[O-] | 359.5
methyl: CCNC(=O)C[N+](=O)[O-] | CCN[C]=O + [CH2][N+](=O)[O-] | 359.5
chloro: O=C(C[N+](=O)[O-])NCCl | O=[C]NCCl + [CH2][N+](=O)[O-] | 359.7
phenyl: O=C(C[N+](=O)[O-])NCc1ccccc1 | O=[C]NCc1ccccc1 + [CH2][N+](=O)[O-] | 359.7
cyano: N#CCNC(=O)C[N+](=O)[O-] | N#CCN[C]=O + [CH2][N+](=O)[O-] | 359.7
trifluoromethyl: O=C(C[N+](=O)[O-])NCC(F)(F)F | O=[C]NCC(F)(F)F + [CH2][N+](=O)[O-] | 360.0
isopropyl: CC(C)CNC(=O)C[N+](=O)[O-] | CC(C)CN[C]=O + [CH2][N+](=O)[O-] | 360.0
tert-butyl: CC(C)(C)CNC(=O)C[N+](=O)[O-] | CC(C)(C)CN[C]=O + [CH2][N+](=O)[O-] | 360.2
bromo: O=C(C[N+](=O)[O-])NCBr | O=[C]NCBr + [CH2][N+](=O)[O-] | 360.5
mercapto: O=C(C[N+](=O)[O-])NCS | O=[C]NCS + [CH2][N+](=O)[O-] | 361.2
hydroxy: O=C(C[N+](=O)[O-])NCO | O=[C]NCO + [CH2][N+](=O)[O-] | 361.4
benzyl: O=C(C[N+](=O)[O-])NCCc1ccccc1 | O=[C]NCCc1ccccc1 + [CH2][N+](=O)[O-] | 362.1
nitro: O=C(C[N+](=O)[O-])NC[N+](=O)[O-] | O=[C]NC[N+](=O)[O-] + [CH2][N+](=O)[O-] | 363.8

tert-butyl: COc1cnc(C(C)(C)C)nc1 | COc1[c]nc(C(C)(C)C)nc1 + [H] | 435.8
dimethylamino: COc1cnc(N(C)C)nc1 | COc1[c]nc(N(C)C)nc1 + [H] | 436.8
acetyl: COc1cnc(C(C)=O)nc1 | COc1[c]nc(C(C)=O)nc1 + [H] | 436.9
phenyl: COc1cnc(-c2ccccc2)nc1 | COc1[c]nc(-c2ccccc2)nc1 + [H] | 436.9
isopropyl: COc1cnc(C(C)C)nc1 | COc1[c]nc(C(C)C)nc1 + [H] | 437.1
vinyl: C=Cc1ncc(OC)cn1 | C=Cc1n[c]c(OC)cn1 + [H] | 437.4
methyl: COc1cnc(C)nc1 | COc1[c]nc(C)nc1 + [H] | 437.4
ethyl: CCc1ncc(OC)cn1 | CCc1n[c]c(OC)cn1 + [H] | 437.4
carbamoyl: COc1cnc(C(N)=O)nc1 | COc1[c]nc(C(N)=O)nc1 + [H] | 438.3
aminomethyl: COc1cnc(CN)nc1 | COc1[c]nc(CN)nc1 + [H] | 438.4
benzyl: COc1cnc(Cc2ccccc2)nc1 | COc1[c]nc(Cc2ccccc2)nc1 + [H] | 438.5
methoxycarbonyl: COC(=O)c1ncc(OC)cn1 | COC(=O)c1n[c]c(OC)cn1 + [H] | 438.6
formyl: COc1cnc(C=O)nc1 | COc1[c]nc(C=O)nc1 + [H] | 439.3
H: COc1cncnc1 | COc1[c]ncnc1 + [H] | 439.4
ethynyl: C#Cc1ncc(OC)cn1 | C#Cc1n[c]c(OC)cn1 + [H] | 439.7
methylthio: COc1cnc(SC)nc1 | COc1[c]nc(SC)nc1 + [H] | 440.1
amino: COc1cnc(N)nc1 | COc1[c]nc(N)nc1 + [H] | 440.3
methoxy: COc1cnc(OC)nc1 | COc1[c]nc(OC)nc1 + [H] | 440.5
hydroxymethyl: COc1cnc(CO)nc1 | COc1[c]nc(CO)nc1 + [H] | 441.4
carboxy: COc1cnc(C(=O)O)nc1 | COc1[c]nc(C(=O)O)nc1 + [H] | 441.4
mercapto: COc1cnc(S)nc1 | COc1[c]nc(S)nc1 + [H] | 441.5
hydroxy: COc1cnc(O)nc1 | COc1[c]nc(O)nc1 + [H] | 442.0
acetamido: COc1cnc(NC(C)=O)nc1 | COc1[c]nc(NC(C)=O)nc1 + [H] | 442.4
bromo: COc1cnc(Br)nc1 | COc1[c]nc(Br)nc1 + [H] | 443.7
chloro: COc1cnc(Cl)nc1 | COc1[c]nc(Cl)nc1 + [H] | 443.8
trifluoromethyl: COc1cnc(C(F)(F)F)nc1 | COc1[c]nc(C(F)(F)F)nc1 + [H] | 444.0
methylsulfonyl: COc1cnc(S(C)(=O)=O)nc1 | COc1[c]nc(S(C)(=O)=O)nc1 + [H] | 444.2
acetoxy: COc1cnc(OC(C)=O)nc1 | COc1[c]nc(OC(C)=O)nc1 + [H] | 444.5
cyano: COc1cnc(C#N)nc1 | COc1[c]nc(C#N)nc1 + [H] | 444.5
nitro: COc1cnc([N+](=O)[O-])nc1 | COc1[c]nc([N+](=O)[O-])nc1 + [H] | 446.1
fluoro: COc1cnc(F)nc1 | COc1[c]nc(F)nc1 + [H] | 446.6

acetamido: CC(=O)Nc1cccc(NC(=O)CF)c1 | CC(=O)Nc1cccc(NC(=O)[CH]F)c1 + [H] | 398.0
methylsulfonyl: CS(=O)(=O)c1cccc(NC(=O)CF)c1 | CS(=O)(=O)c1cccc(NC(=O)[CH]F)c1 + [H] | 398.1
formyl: O=Cc1cccc(NC(=O)CF)c1 | O=Cc1cccc(NC(=O)[CH]F)c1 + [H] | 398.1
acetyl: CC(=O)c1cccc(NC(=O)CF)c1 | CC(=O)c1cccc(NC(=O)[CH]F)c1 + [H] | 398.1
nitro: O=C(CF)Nc1cccc([N+](=O)[O-])c1 | O=C([CH]F)Nc1cccc([N+](=O)[O-])c1 + [H] | 398.2
carboxy: O=C(CF)Nc1cccc(C(=O)O)c1 | O=C([CH]F)Nc1cccc(C(=O)O)c1 + [H] | 398.2
methoxycarbonyl: COC(=O)c1cccc(NC(=O)CF)c1 | COC(=O)c1cccc(NC(=O)[CH]F)c1 + [H] | 398.2
methylthio: CSc1cccc(NC(=O)CF)c1 | CSc1cccc(NC(=O)[CH]F)c1 + [H] | 398.2
dimethylamino: CN(C)c1cccc(NC(=O)CF)c1 | CN(C)c1cccc(NC(=O)[CH]F)c1 + [H] | 398.2
benzyl: O=C(CF)Nc1cccc(Cc2ccccc2)c1 | O=C([CH]F)Nc1cccc(Cc2ccccc2)c1 + [H] | 398.3
aminomethyl: NCc1cccc(NC(=O)CF)c1 | NCc1cccc(NC(=O)[CH]F)c1 + [H] | 398.3
phenyl: O=C(CF)Nc1cccc(-c2ccccc2)c1 | O=C([CH]F)Nc1cccc(-c2ccccc2)c1 + [H] | 398.3
cyano: N#Cc1cccc(NC(=O)CF)c1 | N#Cc1cccc(NC(=O)[CH]F)c1 + [H] | 398.3
carbamoyl: NC(=O)c1cccc(NC(=O)CF)c1 | NC(=O)c1cccc(NC(=O)[CH]F)c1 + [H] | 398.3
trifluoromethyl: O=C(CF)Nc1cccc(C(F)(F)F)c1 | O=C([CH]F)Nc1cccc(C(F)(F)F)c1 + [H] | 398.3
cyclopropyl: O=C(CF)Nc1cccc(C2CC2)c1 | O=C([CH]F)Nc1cccc(C2CC2)c1 + [H] | 398.3
hydroxymethyl: O=C(CF)Nc1cccc(CO)c1 | O=C([CH]F)Nc1cccc(CO)c1 + [H] | 398.4
tert-butyl: CC(C)(C)c1cccc(NC(=O)CF)c1 | CC(C)(C)c1cccc(NC(=O)[CH]F)c1 + [H] | 398.4
methoxy: COc1cccc(NC(=O)CF)c1 | COc1cccc(NC(=O)[CH]F)c1 + [H] | 398.4
chloro: O=C(CF)Nc1cccc(Cl)c1 | O=C([CH]F)Nc1cccc(Cl)c1 + [H] | 398.4
ethyl: CCc1cccc(NC(=O)CF)c1 | CCc1cccc(NC(=O)[CH]F)c1 + [H] | 398.4
mercapto: O=C(CF)Nc1cccc(S)c1 | O=C([CH]F)Nc1cccc(S)c1 + [H] | 398.4
vinyl: C=Cc1cccc(NC(=O)CF)c1 | C=Cc1cccc(NC(=O)[CH]F)c1 + [H] | 398.4
hydroxy: O=C(CF)Nc1cccc(O)c1 | O=C([CH]F)Nc1cccc(O)c1 + [H] | 398.4
amino: Nc1cccc(NC(=O)CF)c1 | Nc1cccc(NC(=O)[CH]F)c1 + [H] | 398.4
bromo: O=C(CF)Nc1cccc(Br)c1 | O=C([CH]F)Nc1cccc(Br)c1 + [H] | 398.4
ethynyl: C#Cc1cccc(NC(=O)CF)c1 | C#Cc1cccc(NC(=O)[CH]F)c1 + [H] | 398.4
isopropyl: CC(C)c1cccc(NC(=O)CF)c1 | CC(C)c1cccc(NC(=O)[CH]F)c1 + [H] | 398.4
methyl: Cc1cccc(NC(=O)CF)c1 | Cc1cccc(NC(=O)[CH]F)c1 + [H] | 398.5
H: O=C(CF)Nc1ccccc1 | O=C([CH]F)Nc1ccccc1 + [H] | 398.5
fluoro: O=C(CF)Nc1cccc(F)c1 | O=C([CH]F)Nc1cccc(F)c1 + [H] | 398.6
acetoxy: CC(=O)Oc1cccc(NC(=O)CF)c1 | CC(=O)Oc1cccc(NC(=O)[CH]F)c1 + [H] | 399.1